Bond strengths, computed (gas phase, 298.15 K, from a machine-learned potential, ±0.6 kcal/mol):

**COC(=O)CCCCCN**

bond,radicals formed,bond dissociation enthalpy (kcal/mol)
C-C,[CH2]CCCC(=O)OC + [CH2]N,81.9
C-N,[CH2]CCCCC(=O)OC + amino radical ([NH2]),85.4
C-C,[CH2]C(=O)OC + [CH2]CCCN,86.2
C-O,methyl radical ([CH3]) + NCCCCCC([O])=O,87.5
C-C,[CH2]CC(=O)OC + [CH2]CCN,89.2
C-C,[CH2]CCC(=O)OC + [CH2]CN,89.6
C-H,COC(=O)CCCC[CH]N + hydrogen atom ([H]),92.4
C-C,CO[C]=O + [CH2]CCCCN,94.2
C-H,COC(=O)[CH]CCCCN + hydrogen atom ([H]),94.8
C-H,COC(=O)CCC[CH]CN + hydrogen atom ([H]),97.9
C-H,COC(=O)C[CH]CCCN + hydrogen atom ([H]),99.0
N-H,COC(=O)CCCCC[NH] + hydrogen atom ([H]),99.1
C-H,COC(=O)CC[CH]CCN + hydrogen atom ([H]),99.3
C-H,[CH2]OC(=O)CCCCCN + hydrogen atom ([H]),99.3
C-O,methoxy radical (C[O]) + NCCCCC[C]=O,100.4

**CCc1ccc(C(C)(C)C)cc1S**

bond,radicals formed,bond dissociation enthalpy (kcal/mol)
C-C,CCc1ccc([C](C)C)cc1S + methyl radical ([CH3]),76.4
C-C,methyl radical ([CH3]) + [CH2]c1ccc(C(C)(C)C)cc1S,77.1
S-H,CCc1ccc(C(C)(C)C)cc1[S] + hydrogen atom ([H]),79.3
C-H,C[CH]c1ccc(C(C)(C)C)cc1S + hydrogen atom ([H]),87.0
C-S,CCc1[c]cc(C(C)(C)C)cc1 + sulfanyl radical ([SH]),87.5
C-C,CCc1cc[c]cc1S + tert-butyl radical (C[C](C)C),98.2
C-H,[CH2]Cc1ccc(C(C)(C)C)cc1S + hydrogen atom ([H]),100.7
C-H,[CH2]C(C)(C)c1ccc(CC)c(S)c1 + hydrogen atom ([H]),102.5
C-C,ethyl radical ([CH2]C) + CC(C)(C)c1cc[c]c(S)c1,102.7
C-H,CCc1ccc(C(C)(C)C)[c]c1S + hydrogen atom ([H]),110.6
C-H,CCc1[c]cc(C(C)(C)C)cc1S + hydrogen atom ([H]),111.6
C-H,CCc1c[c]c(C(C)(C)C)cc1S + hydrogen atom ([H]),111.8

**CC#CC(N)=O**

bond,radicals formed,bond dissociation enthalpy (kcal/mol)
C-H,[CH2]C#CC(N)=O + hydrogen atom ([H]),91.0
C-N,CC#C[C]=O + amino radical ([NH2]),96.7
N-H,CC#CC([NH])=O + hydrogen atom ([H]),112.7
C-C,[C]#CC + N[C]=O,118.5
C-C,methyl radical ([CH3]) + [C]#CC(N)=O,126.3

**COc1cccc(S)c1**

bond,radicals formed,bond dissociation enthalpy (kcal/mol)
C-O,methyl radical ([CH3]) + [O]c1cccc(S)c1,65.3
S-H,COc1cccc([S])c1 + hydrogen atom ([H]),80.0
C-S,COc1c[c]ccc1 + sulfanyl radical ([SH]),87.5
C-H,[CH2]Oc1cccc(S)c1 + hydrogen atom ([H]),97.8
C-O,methoxy radical (C[O]) + Sc1c[c]ccc1,101.8
C-H,COc1c[c]cc(S)c1 + hydrogen atom ([H]),112.5
C-H,COc1[c]c(S)ccc1 + hydrogen atom ([H]),112.9
C-H,COc1[c]ccc(S)c1 + hydrogen atom ([H]),113.3
C-H,COc1cc[c]c(S)c1 + hydrogen atom ([H]),113.9

**C#Cc1c[nH]c2cc(CN)ccc12**

bond,radicals formed,bond dissociation enthalpy (kcal/mol)
C-N,C#Cc1c[nH]c2cc([CH2])ccc12 + amino radical ([NH2]),72.7
C-H,C#Cc1c[nH]c2cc([CH]N)ccc12 + hydrogen atom ([H]),80.2
N-H,C#CC1=C[N]c2cc(CN)ccc21 + hydrogen atom ([H]),88.5
C-C,C#Cc1c[nH]c2c[c]ccc12 + [CH2]N,95.7
N-H,C#Cc1c[nH]c2cc(C[NH])ccc12 + hydrogen atom ([H]),99.6
C-H,C#Cc1c[nH]c2cc(CN)[c]cc12 + hydrogen atom ([H]),112.9
C-H,C#Cc1c[nH]c2[c]c(CN)ccc12 + hydrogen atom ([H]),113.8
C-H,C#Cc1c[nH]c2cc(CN)c[c]c12 + hydrogen atom ([H]),113.9
C-H,C#Cc1[c][nH]c2cc(CN)ccc12 + hydrogen atom ([H]),120.0
C-H,[C]#Cc1c[nH]c2cc(CN)ccc12 + hydrogen atom ([H]),123.8
C-C,[C]#C + NCc1ccc2[c]c[nH]c2c1,148.3

**COc1cc(CO)nc(SC)c1**

bond,radicals formed,bond dissociation enthalpy (kcal/mol)
C-S,COc1cc([S])nc(CO)c1 + methyl radical ([CH3]),73.5
C-O,methyl radical ([CH3]) + CSc1cc([O])cc(CO)n1,74.2
C-H,COc1cc([CH]O)nc(SC)c1 + hydrogen atom ([H]),80.1
C-O,[CH2]c1cc(OC)cc(SC)n1 + hydroxyl radical ([OH]),84.5
C-S,COc1c[c]nc(CO)c1 + C[S],85.2
C-H,[CH2]Sc1cc(OC)cc(CO)n1 + hydrogen atom ([H]),95.2
C-C,COc1c[c]nc(SC)c1 + [CH2]O,98.1
C-H,[CH2]Oc1cc(CO)nc(SC)c1 + hydrogen atom ([H]),98.7
C-O,methoxy radical (C[O]) + CSc1c[c]cc(CO)n1,103.8
O-H,COc1cc(C[O])nc(SC)c1 + hydrogen atom ([H]),106.1
C-H,COc1[c]c(CO)nc(SC)c1 + hydrogen atom ([H]),114.4
C-H,COc1[c]c(SC)nc(CO)c1 + hydrogen atom ([H]),114.4

**CCNC(=O)Nc1ccc(N)cc1**

bond,radicals formed,bond dissociation enthalpy (kcal/mol)
C-N,CCN[C]=O + [NH]c1ccc(N)cc1,77.5
C-C,methyl radical ([CH3]) + [CH2]NC(=O)Nc1ccc(N)cc1,83.8
N-H,CCNC(=O)[N]c1ccc(N)cc1 + hydrogen atom ([H]),86.9
C-N,ethyl radical ([CH2]C) + [NH]C(=O)Nc1ccc(N)cc1,88.4
N-H,CCNC(=O)Nc1ccc([NH])cc1 + hydrogen atom ([H]),88.5
C-H,C[CH]NC(=O)Nc1ccc(N)cc1 + hydrogen atom ([H]),93.2
C-N,CC[NH] + Nc1ccc(N[C]=O)cc1,93.7
N-H,CC[N]C(=O)Nc1ccc(N)cc1 + hydrogen atom ([H]),99.7
C-H,[CH2]CNC(=O)Nc1ccc(N)cc1 + hydrogen atom ([H]),102.2
C-N,CCNC(=O)Nc1cc[c]cc1 + amino radical ([NH2]),104.4
C-N,CCNC([NH])=O + Nc1cc[c]cc1,104.9
C-H,CCNC(=O)Nc1[c]cc(N)cc1 + hydrogen atom ([H]),112.3
C-H,CCNC(=O)Nc1c[c]c(N)cc1 + hydrogen atom ([H]),113.1

**CN(C)C1SCC(OC(=O)c2cnsc2)(OC(F)(F)F)C1C(F)F**

bond,radicals formed,bond dissociation enthalpy (kcal/mol)
C-N,C[N]C + O=C(OC1(OC(F)(F)F)CS[CH]C1C(F)F)c1cnsc1,73.5
C-N,methyl radical ([CH3]) + C[N]C1SCC(OC(=O)c2cnsc2)(OC(F)(F)F)C1C(F)F,77.9
C-O,CN(C)C1SC[C](OC(F)(F)F)C1C(F)F + [O]C(=O)c1cnsc1,87.6
C-C,CN(C)C1[CH]C(OC(=O)c2cnsc2)(OC(F)(F)F)CS1 + F[CH]F,90.1
C-H,CN(C)C1S[CH]C(OC(=O)c2cnsc2)(OC(F)(F)F)C1C(F)F + hydrogen atom ([H]),90.2
C-H,CN(C)[C]1SCC(OC(=O)c2cnsc2)(OC(F)(F)F)C1C(F)F + hydrogen atom ([H]),90.5
C-O,CN(C)C1SC[C](OC(=O)c2cnsc2)C1C(F)F + [O]C(F)(F)F,93.5
C-H,[CH2]N(C)C1SCC(OC(=O)c2cnsc2)(OC(F)(F)F)C1C(F)F + hydrogen atom ([H]),93.8
C-O,CN(C)C1SCC([O])(OC(F)(F)F)C1C(F)F + O=[C]c1cnsc1,95.5
C-O,CN(C)C1SCC([O])(OC(=O)c2cnsc2)C1C(F)F + F[C](F)F,96.9
C-H,CN(C)C1SCC(OC(=O)c2cnsc2)(OC(F)(F)F)[C]1C(F)F + hydrogen atom ([H]),98.3
C-H,CN(C)C1SCC(OC(=O)c2cnsc2)(OC(F)(F)F)C1[C](F)F + hydrogen atom ([H]),102.2
C-C,CN(C)C1SCC(O[C]=O)(OC(F)(F)F)C1C(F)F + [c]1cnsc1,112.2
C-H,CN(C)C1SCC(OC(=O)c2[c]nsc2)(OC(F)(F)F)C1C(F)F + hydrogen atom ([H]),112.6
C-H,CN(C)C1SCC(OC(=O)c2[c]snc2)(OC(F)(F)F)C1C(F)F + hydrogen atom ([H]),118.4
C-F,CN(C)C1SCC(OC(=O)c2cnsc2)(OC(F)(F)F)C1[CH]F + fluorine atom ([F]),120.0
C-F,CN(C)C1SCC(O[C](F)F)(OC(=O)c2cnsc2)C1C(F)F + fluorine atom ([F]),126.2